# Electron affinities of radicals (computed, isolated molecules, 298.15 K, ±2 kJ/mol)

radical: anion; electron affinity (kJ/mol)
CC(=O)[CH]C=C(O)CCN: CC(=O)[CH-]C=C(O)CCN; 185.3
CC(=O)CC=C([O])CCN: CC(=O)CC=C([O-])CCN; 215.1
CC(=O)[CH]C=C(O)Cc1ccccc1: CC(=O)[CH-]C=C(O)Cc1ccccc1; 181.5
CC(=O)CC=C([O])Cc1ccccc1: CC(=O)CC=C([O-])Cc1ccccc1; 230.7
CC(=O)CCC([O])=CC(F)(F)F: CC(=O)CCC([O-])=CC(F)(F)F; 281.9